Computed loss of water by substituent (gas phase, 298.15 K, ±2 kJ/mol)

substituent	molecule	product	reaction enthalpy (kJ/mol)
trimethylsilyl	C[Si](C)(C)CC(CO)B(O)O	C=C(C[Si](C)(C)C)B(O)O + O	23.1
hydroxy	OCC(CO)B(O)O	C=C(CO)B(O)O + O	29.2
cyanomethyl	N#CCCC(CO)B(O)O	C=C(CCC#N)B(O)O + O	32.2
2-furyl	OCC(Cc1ccco1)B(O)O	C=C(Cc1ccco1)B(O)O + O	33.0
H	CC(CO)B(O)O	C=C(C)B(O)O + O	34.4
amino	NCC(CO)B(O)O	C=C(CN)B(O)O + O	43.8